## Enthalpies of isomers of C5H10BrNO2, computed (isolated molecules, 298.15 K, ±0.19 kcal/mol)

isomer: ΔH relative to the lowest isomer listed (kcal/mol)
CCO[C@H]1[C@@H](Br)[C@H]1NO: 2.4
CCO[C@H]1[C@@H](Br)[C@@H]1NO: 0.7
CCO[C@H]1[C@H](Br)[C@H]1NO: 0.6
CCO[C@H]1[C@H](Br)[C@@H]1NO: 0.0